Calculated isomers (gas phase, 298.15 K)

**C6H10O2S (±0.008 eV)**

isomer           enthalpy above the lowest of these (eV)
CC(=O)CCO/C=C\S  0.000
CC(=O)CCO/C=C/S  0.023

**C14H20 (±0.03 eV)**

isomer                    enthalpy above the lowest of these (eV)
CC(C)(C)c1ccc2c(c1)CCCC2  0.000
CCc1ccc2c(c1C(C)C)CCC2    0.226
CC(C)(C)c1cccc2c1CCCC2    0.310